## Car of single atoms of C, Cl and Mg, C9Cl8Mg8, calculated

Start (Å):
C (-7.33, 0.05, -0.05); Mg (-3.04, 0.04, -0.05); C (-0.80, 0.11, 0.08); Cl (1.33, -0.02, -0.04); Mg (3.45, -0.08, 0.03); C (5.55, 0.07, -0.04); Cl (7.36, 0.47, 0.05); Mg (7.35, 2.64, -0.10); C (5.50, 2.89, -0.04); Cl (3.52, 3.15, 0.02); Mg (2.58, 5.16, 0.13); C (0.79, 5.84, 0.01); Cl (-1.30, 5.78, 0.09); Mg (-3.24, 5.39, 0.04); C (-4.10, 3.47, -0.05); Cl (-5.86, 2.94, -0.02); Mg (-7.24, 2.18, 0.00); C (-2.39, -2.31, 0.11); Cl (-6.43, -2.14, -0.03); Mg (-5.42, -3.87, -0.01); C (-3.29, -3.96, -0.04); Cl (6.43, -2.20, 0.08); Mg (2.33, -2.16, 0.07); C (3.26, -3.92, -0.10); Cl (5.44, -3.91, 0.01)

Relaxed: C8Cl8Mg7 and CMg
Energy released: 5184 kJ/mol, ±2%

Heated to 2200 K, 1.5 ps at each temperature: C8Cl7Mg8 and CCl


## Fish of single atoms of Be and O, Be9O6

Start (Å):
O (4.95, 0.02, -0.02); Be (3.28, 0.81, 0.13); Be (1.90, 1.63, -0.00); Be (0.30, 2.25, 0.03); O (-0.97, 1.53, 0.01); Be (-2.36, 0.32, -0.02); Be (-3.62, -0.74, 0.04); O (-4.94, -1.69, 0.06); O (-4.93, -0.01, -0.01); Be (-4.94, 1.73, 0.07); Be (-3.68, 0.77, 0.07); O (-1.13, -1.54, 0.04); Be (0.30, -2.30, 0.01); Be (1.75, -1.54, 0.09); O (3.34, -0.65, 0.03)

Relaxed: Be9O6
Energy released: 26.1 eV, ±2%

Heated to 2200 K, 1.5 ps at each temperature: Be4O3, Be3O2 and Be2O


## Snake of single atoms of Al and O, Al4O8

Start (Å):
Al -0.11 -0.01 -0.02
O 0.76 1.40 -0.03
O 2.15 2.12 -0.02
O 3.41 1.09 -0.04
O 4.19 -0.26 -0.07
Al 5.23 -1.55 0.05
Al 6.62 -2.11 0.10
O 7.79 -0.83 -0.05
O 8.61 0.47 0.01
O 9.57 1.77 -0.04
Al 11.05 1.90 0.02
O 12.05 0.73 0.05

Relaxed: Al2O4, Al2O2 and O2 (oxygen)
Energy released: 29.2 eV, ±2%

Relaxed positions (Å):
Al (2.38, 0.75, -0.64); O (1.35, 1.80, -1.27); O (4.49, 3.48, -0.74); O (4.48, 2.31, -0.43); O (3.32, -0.46, 0.01); Al (4.40, -1.56, 0.71); Al (6.91, -0.92, 0.39); O (8.37, -1.72, -0.07); O (7.89, 0.29, 1.48); O (7.69, 0.78, -0.00); Al (9.20, -0.27, 0.29); O (10.86, 0.22, 0.22)

Heated to 2200 K, 1.5 ps at each temperature: 2 Al2O4


## Spiral of single atoms of S, S29

Start (Å):
S (-0.52, 1.28, 0.07); S (-2.17, -0.04, 0.03); S (-1.83, -2.20, 0.06); S (0.18, -3.27, 0.02); S (2.38, -2.92, 0.04); S (4.06, -1.35, 0.02); S (4.61, 0.84, 0.04); S (3.91, 3.04, 0.11); S (2.17, 4.57, -0.03); S (0.11, 5.50, 0.05); S (-2.20, 5.39, -0.02); S (-4.29, 4.24, -0.02); S (-5.79, 2.48, 0.04); S (-6.45, 0.44, -0.07); S (-6.56, -1.84, -0.03); S (-5.86, -4.09, 0.10); S (-4.47, -5.76, -0.01); S (-2.52, -7.15, -0.00); S (-0.42, -7.69, -0.00); S (1.98, -7.61, -0.04); S (4.08, -7.07, 0.06); S (6.11, -5.75, 0.01); S (7.56, -3.95, -0.02); S (8.55, -1.85, -0.01); S (8.97, 0.44, -0.03); S (8.72, 2.71, 0.03); S (7.88, 4.80, 0.03); S (6.54, 6.69, 0.05); S (4.89, 8.47, 0.02)

Relaxed: 6 S4, S3 and S2
Energy released: 557 kcal/mol, ±2%

Relaxed positions (Å):
S (0.36, -0.38, 2.94); S (-0.35, -0.46, 1.18); S (-1.55, -2.23, 1.19); S (-1.33, -2.96, 2.93); S (2.10, -3.44, 1.56); S (3.27, -2.02, 0.99); S (3.51, 1.21, 2.44); S (4.58, 2.72, 2.04); S (1.82, 4.75, 1.50); S (0.91, 3.17, 0.93); S (1.51, 2.37, -0.70); S (-2.05, 1.96, -1.08); S (-3.79, 1.27, -0.79); S (-3.69, -0.75, -1.44); S (-1.89, -0.99, -2.02); S (-2.97, -4.38, -1.80); S (-3.04, -6.29, -1.87); S (-3.48, -6.90, 0.12); S (-3.62, -5.29, 1.13); S (-0.08, -5.58, 0.46); S (1.06, -4.15, -0.10); S (4.38, 0.64, -1.25); S (5.64, -0.42, -2.21); S (7.07, -1.01, -0.72); S (6.43, -0.21, 0.89); S (7.04, 3.17, -0.50); S (7.60, 4.57, -1.66); S (5.76, 5.49, -2.29); S (4.40, 4.49, -1.41)

Heated to 2200 K, 1.5 ps at each temperature: S9 and 10 S2